Reaction enthalpies from bond strengths (computed, isolated molecules, 298.15 K, bond dissociation enthalpies in kcal/mol, machine-learned potential, ±0.5 kcal/mol):

COC(=O)COC(=O)C(O)Br + ClCl (chlorine) → COC(=O)COC(=O)C(O)(Cl)Br + Cl (hydrogen chloride): ΔH -23.2 kcal/mol
  broken: C-H in COC(=O)COC(=O)C(O)Br 88.5, Cl-Cl in ClCl (chlorine) 57.8
  formed: C-Cl in COC(=O)COC(=O)C(O)(Cl)Br 66.5, H-Cl in Cl (hydrogen chloride) 103.0

C=CC1CCN(SC)CC1 + C (methane) → CC (ethane) + C=CC1CCN(S)CC1: ΔH 2.0 kcal/mol
  broken: C-S in C=CC1CCN(SC)CC1 57.8, C-H in C (methane) 104.7
  formed: C-C in CC (ethane) 90.0, S-H in C=CC1CCN(S)CC1 70.5

CN=C(CC(F)(F)F)OC + O (water) → OCC(F)(F)F + CN=COC: ΔH 15.2 kcal/mol
  broken: C-C in CN=C(CC(F)(F)F)OC 94.1, O-H in O (water) 118.6
  formed: C-O in OCC(F)(F)F 95.1, C-H in CN=COC 102.4